# Vibrations, computed (gas phase, harmonic)

## NC[C@H](C[C@H]1CO1)B(O)O, C5H12BNO3

Harmonic vibrations (cm^-1): 51, 63, 99, 123, 167, 217, 262, 279, 333, 353, 380, 432, 470, 558, 579, 655, 762, 782, 860, 879, 889, 952, 955, 1006, 1026, 1040, 1060, 1089, 1098, 1114, 1159, 1160, 1174, 1204, 1234, 1286, 1296, 1326, 1343, 1355, 1410, 1433, 1446, 1458, 1475, 1526, 1535, 1654, 2961, 3036, 3038, 3080, 3088, 3110, 3115, 3204, 3476, 3498, 3582, 3850
Zero-point energy: 491 kJ/mol
Entropy at 298.15 K (vibrations below 60 cm^-1 counted as 60): 429.1 J/(mol K)
Rotational constants (GHz): 2.071, 0.778, 0.591

## CC(=O)Nc1ccc(C(C)(C)C)cc1C(C)(C)C, C16H25NO

Harmonic vibrations (cm^-1): 34, 40, 51, 58, 62, 112, 122, 138, 148, 203, 230, 244, 248, 264, 267, 278, 297, 317, 328, 343, 359, 364, 367, 386, 405, 415, 451, 454, 478, 498, 527, 540, 573, 599, 613, 661, 689, 739, 783, 818, 848, 859, 898, 920, 942, 946, 948, 949, 956, 957, 963, 977, 1034, 1045, 1050, 1051, 1054, 1059, 1112, 1149, 1174, 1237, 1240, 1244, 1246, 1261, 1288, 1306, 1311, 1330, 1349, 1396, 1398, 1399, 1400, 1412, 1426, 1430, 1435, 1444, 1476, 1486, 1487, 1490, 1490, 1494, 1495, 1500, 1509, 1510, 1513, 1519, 1525, 1532, 1542, 1612, 1652, 1749, 3028, 3028, 3030, 3033, 3034, 3038, 3058, 3100, 3104, 3104, 3105, 3109, 3110, 3111, 3112, 3114, 3116, 3130, 3139, 3151, 3171, 3182, 3214, 3221, 3609
Zero-point energy: 997 kJ/mol
Entropy at 298.15 K (vibrations below 60 cm^-1 counted as 60): 599.2 J/(mol K)
Rotational constants (GHz): 0.639, 0.273, 0.219

## CN(C)[C@H]1CCN(N)C1, C6H15N3

Harmonic vibrations (cm^-1): 69, 107, 172, 217, 256, 273, 290, 338, 355, 386, 419, 478, 495, 582, 632, 785, 879, 906, 934, 968, 1004, 1021, 1067, 1077, 1100, 1106, 1132, 1163, 1187, 1202, 1227, 1243, 1262, 1271, 1310, 1317, 1331, 1343, 1362, 1381, 1409, 1442, 1472, 1491, 1496, 1502, 1508, 1511, 1519, 1526, 1666, 2926, 2929, 2936, 2939, 2943, 3074, 3085, 3087, 3093, 3122, 3128, 3133, 3135, 3373, 3558
Zero-point energy: 578 kJ/mol
Entropy at 298.15 K (vibrations below 60 cm^-1 counted as 60): 395.6 J/(mol K)
Rotational constants (GHz): 3.411, 1.018, 0.831

## C/N=C(/C[SiH3])CC#N, C5H10N2Si

Harmonic vibrations (cm^-1): 46, 66, 85, 120, 136, 169, 277, 312, 358, 378, 445, 509, 528, 583, 657, 752, 840, 860, 934, 943, 950, 965, 966, 1032, 1105, 1118, 1174, 1192, 1220, 1264, 1337, 1439, 1447, 1471, 1488, 1522, 1717, 2249, 2261, 2275, 2296, 3020, 3038, 3068, 3094, 3114, 3120, 3132
Zero-point energy: 365 kJ/mol
Entropy at 298.15 K (vibrations below 60 cm^-1 counted as 60): 419.1 J/(mol K)
Rotational constants (GHz): 2.091, 1.253, 0.932

## C/N=C(\C[SiH3])CC#N, C5H10N2Si

Harmonic vibrations (cm^-1): 37, 93, 101, 116, 132, 155, 283, 301, 360, 368, 455, 518, 534, 584, 660, 765, 828, 873, 934, 944, 947, 964, 969, 1043, 1095, 1130, 1154, 1181, 1239, 1280, 1328, 1433, 1463, 1464, 1496, 1520, 1713, 2253, 2262, 2269, 2297, 3019, 3053, 3053, 3085, 3112, 3134, 3140
Zero-point energy: 366 kJ/mol
Entropy at 298.15 K (vibrations below 60 cm^-1 counted as 60): 416.9 J/(mol K)
Rotational constants (GHz): 1.970, 1.188, 0.844

## OCC[C@H]1CC[C@H](C2CCC2)C1, C11H20O

Harmonic vibrations (cm^-1): 20, 52, 71, 100, 127, 139, 195, 209, 267, 275, 334, 358, 418, 439, 500, 560, 623, 669, 756, 788, 806, 841, 895, 897, 913, 930, 938, 944, 959, 969, 994, 1005, 1041, 1046, 1070, 1095, 1109, 1120, 1135, 1160, 1168, 1202, 1222, 1232, 1247, 1255, 1257, 1262, 1268, 1271, 1287, 1293, 1307, 1314, 1317, 1334, 1340, 1357, 1382, 1408, 1414, 1455, 1477, 1481, 1488, 1489, 1496, 1512, 1516, 1530, 3006, 3014, 3014, 3020, 3023, 3036, 3038, 3041, 3046, 3047, 3051, 3066, 3072, 3080, 3090, 3099, 3108, 3111, 3128, 3858
Zero-point energy: 773 kJ/mol
Entropy at 298.15 K (vibrations below 60 cm^-1 counted as 60): 467.0 J/(mol K)
Rotational constants (GHz): 1.989, 0.406, 0.390